# Conformers, calculated (isolated molecules, atoms numbered as in the SMILES, hydrogens last, machine-learned potential, ±0.004 eV)

## CC(O)(O)C1CCC1

conformer	shape	energy above the lowest (eV)
1	C1-C2-O3-H12 177°; C1-C2-O4-H13 59°; C1-C2-C5-C6 69°	0.000
2	C1-C2-O3-H12 60°; C1-C2-O4-H13 176°; C1-C2-C5-C6 174°	0.037
3	C1-C2-O3-H12 180°; C1-C2-O4-H13 -54°; C1-C2-C5-C6 56°	0.061
4	C1-C2-O3-H12 179°; C1-C2-O4-H13 -55°; C1-C2-C5-C6 51°	0.073
5	C1-C2-O3-H12 72°; C1-C2-O4-H13 -19°; C1-C2-C5-C6 -63°	0.134

## C=CO[C@H](/C=C/c1ccc(C)cc1)C(=O)OC

conformer	shape	energy above the lowest (eV)
1	C1-C2-O3-C4 1°; C2-O3-C4-C5 -173°; O3-C4-C5-C6 130°; C5-C6-C7-C8 169°; O3-C4-C14-O15 37°	0.000
2	C1-C2-O3-C4 -1°; C2-O3-C4-C5 -169°; O3-C4-C5-C6 -149°; C5-C6-C7-C8 -13°; O3-C4-C14-O15 -150°	0.037
3	C1-C2-O3-C4 171°; C2-O3-C4-C5 -171°; O3-C4-C5-C6 -5°; C5-C6-C7-C8 -13°; O3-C4-C14-O15 7°	0.090
4	C1-C2-O3-C4 -169°; C2-O3-C4-C5 -175°; O3-C4-C5-C6 128°; C5-C6-C7-C8 -12°; O3-C4-C14-O15 -133°	0.101
5	C1-C2-O3-C4 -6°; C2-O3-C4-C5 73°; O3-C4-C5-C6 16°; C5-C6-C7-C8 -178°; O3-C4-C14-O15 147°	0.102

## Br[C@H](CCc1ccncc1)Oc1ccccc1

conformer	shape	energy above the lowest (eV)
1	Br1-C2-C3-C4 180°; C2-C3-C4-C5 -56°; C3-C4-C5-C6 -80°; Br1-C2-O11-C12 -82°; C2-O11-C12-C13 -169°	0.000
2	Br1-C2-C3-C4 63°; C2-C3-C4-C5 57°; C3-C4-C5-C6 -106°; Br1-C2-O11-C12 -77°; C2-O11-C12-C13 -177°	0.026
3	Br1-C2-C3-C4 168°; C2-C3-C4-C5 65°; C3-C4-C5-C6 -113°; Br1-C2-O11-C12 -85°; C2-O11-C12-C13 16°	0.053
4	Br1-C2-C3-C4 -68°; C2-C3-C4-C5 180°; C3-C4-C5-C6 -86°; Br1-C2-O11-C12 -77°; C2-O11-C12-C13 5°	0.057
5	Br1-C2-C3-C4 64°; C2-C3-C4-C5 176°; C3-C4-C5-C6 90°; Br1-C2-O11-C12 -78°; C2-O11-C12-C13 5°	0.077

## CC/C=N/C(=O)CCC(C)=O

conformer	shape	energy above the lowest (eV)
1	C1-C2-C3-N4 -2°; C3-N4-C5-O6 -68°; N4-C5-C7-C8 -154°; C5-C7-C8-C9 62°; C7-C8-C9-C10 -173°	0.000
2	C1-C2-C3-N4 -120°; C3-N4-C5-O6 -66°; N4-C5-C7-C8 -153°; C5-C7-C8-C9 61°; C7-C8-C9-C10 -173°	0.024
3	C1-C2-C3-N4 -117°; C3-N4-C5-O6 65°; N4-C5-C7-C8 154°; C5-C7-C8-C9 -61°; C7-C8-C9-C10 172°	0.024
4	C1-C2-C3-N4 -1°; C3-N4-C5-O6 56°; N4-C5-C7-C8 30°; C5-C7-C8-C9 60°; C7-C8-C9-C10 178°	0.074